# Proton affinities, computed (gas phase, 298.15 K, from a machine-learned potential, ±0.6 kcal/mol)

## CC(C)c1ccc2cc(N(C)C)oc2c1

ion formed,atom,proton affinity (kcal/mol)
CC(C)c1ccc2cc([NH+](C)C)oc2c1,N,218.0

## CC(C)c1ccc2cc(N)oc2c1

ion formed,atom,proton affinity (kcal/mol)
CC(C)c1ccc2cc([NH3+])oc2c1,N,204.1

## CC(C)c1ccc2cc(S(C)(=O)=O)oc2c1

ion formed,atom,proton affinity (kcal/mol)
CC(C)c1ccc2cc(S(C)(=O)=[OH+])oc2c1,O,198.4